Electron affinities of radicals (calculated, isolated molecules, 298.15 K, machine-learned potential, ±0.02 eV)

| radical | anion | electron affinity (eV) |
| --- | --- | --- |
| [NH]c1cccc(N)c1 | [NH-]c1cccc(N)c1 | 1.573 |